## Molecules in contact (calculated, gas phase, best geometry found, against the relaxed molecules far apart, ±0.4 kJ/mol)

| pair | interaction energy (kJ/mol) | closest contact |
| --- | --- | --- |
| [C-]#[N+]CP(C)C with formamide (NC=O) | -31.1 | H···O 2.37 Å |

20
[C-]#[N+]CP(C)C and NC=O, interaction energy -31.1 kJ/mol
C -1.9305 2.5522 1.6935
N -0.9607 1.9312 1.4830
C 0.1772 1.1616 1.1163
P 0.1134 0.5269 -0.6244
C -0.3138 2.0616 -1.5244
C -1.5099 -0.3112 -0.5880
H 1.0685 1.7760 1.2354
H 0.2579 0.2940 1.7694
H 0.5312 2.7488 -1.5083
H -1.1873 2.5533 -1.0962
H -0.5214 1.8080 -2.5634
H -1.4375 -1.1840 0.0590
H -1.7586 -0.6416 -1.5961
H -2.2975 0.3495 -0.2248
N 1.9500 -2.4287 -0.1955
C 1.3445 -2.7655 0.9598
O 0.5749 -2.0473 1.5696
H 1.7362 -1.5358 -0.6178
H 2.5501 -3.0797 -0.6639
H 1.6135 -3.7693 1.3168